Calculated electron affinities of radicals (isolated molecules, 298.15 K, ±2 kJ/mol)

| radical | anion | electron affinity (kJ/mol) |
| --- | --- | --- |
| CN(C)CC(C)(C)[NH] | CN(C)CC(C)(C)[NH-] | 96 |
| COC(=O)C(C)(C)C[NH] | COC(=O)C(C)(C)C[NH-] | 109 |
| CN(C)C(C)(C)CC[O] | CN(C)C(C)(C)CC[O-] | 188 |
| COC(=O)[CH]C(C)(C)O | COC(=O)[CH-]C(C)(C)O | 193 |
| CN(C)C(C)(C)[CH]C=O | CN(C)C(C)(C)[CH-]C=O | 195 |
| CN(C)CC(C)(C)C[O] | CN(C)CC(C)(C)C[O-] | 197 |
| COC(=O)C(C)(C)C[O] | COC(=O)C(C)(C)C[O-] | 214 |
| COC(=O)CC(C)(C)[O] | COC(=O)CC(C)(C)[O-] | 225 |